**Conformers of NC[C@@H](O)C=O, calculated (isolated molecules, atoms numbered as in the SMILES, hydrogens last, ±0.4 kJ/mol)**

conformer: shape | relative energy (kJ/mol)
1: H7-N1-C2-C3 62°; N1-C2-C3-O4 -66°; C2-C3-O4-H12 132°; C2-C3-C5-O6 -131°; hydrogen bond O4-H···O6 2.04 Å | 0.00
2: H7-N1-C2-C3 -65°; N1-C2-C3-O4 -58°; C2-C3-O4-H12 125°; C2-C3-C5-O6 -121°; hydrogen bond O4-H···O6 2.06 Å | 4.33
3: H7-N1-C2-C3 -176°; N1-C2-C3-O4 62°; C2-C3-O4-H12 124°; C2-C3-C5-O6 -122°; hydrogen bond O4-H···O6 2.05 Å | 5.13
4: H7-N1-C2-C3 165°; N1-C2-C3-O4 170°; C2-C3-O4-H12 127°; C2-C3-C5-O6 -125°; hydrogen bond O4-H···O6 2.03 Å | 6.11
5: H7-N1-C2-C3 80°; N1-C2-C3-O4 53°; C2-C3-O4-H12 -37°; C2-C3-C5-O6 67°; hydrogen bond O4-H···N1 2.17 Å | 7.13